Electron affinities of radicals, calculated (gas phase, 298.15 K, ±0.02 eV)

radical: anion, electron affinity (eV)
CC(=O)N[C](C(=O)O)C(=O)O: CC(=O)N[C-](C(=O)O)C(=O)O, 3.004
CC(=O)NC(C([O])=O)C(=O)O: CC(=O)NC(C(=O)[O-])C(=O)O, 4.826